Acidities, calculated (isolated molecules, 298.15 K, ±2 kJ/mol):

CC(=O)NN1CCC(CO)CC1

| ion formed | atom | deprotonation enthalpy (kJ/mol) |
| --- | --- | --- |
| CC(=O)[N-]N1CCC(CO)CC1 | N | 1481 |
| CC(=O)NN1CCC(C[O-])CC1 | O | 1527 |
| [CH2-]C(=O)NN1CCC(CO)CC1 | C | 1547 |

CC(=O)NN1CCC(Cc2ccccc2)CC1

| ion formed | atom | deprotonation enthalpy (kJ/mol) |
| --- | --- | --- |
| CC(=O)[N-]N1CCC(Cc2ccccc2)CC1 | N | 1483 |
| [CH2-]C(=O)NN1CCC(Cc2ccccc2)CC1 | C | 1561 |

CC(=O)NN1CCC(N)CC1

| ion formed | atom | deprotonation enthalpy (kJ/mol) |
| --- | --- | --- |
| CC(=O)[N-]N1CCC(N)CC1 | N | 1481 |
| [CH2-]C(=O)NN1CCC(N)CC1 | C | 1559 |
| CC(=O)NN1CCC([NH-])CC1 | N | 1615 |

CC(=O)NN1CCC(O)CC1

| ion formed | atom | deprotonation enthalpy (kJ/mol) |
| --- | --- | --- |
| CC(=O)[N-]N1CCC(O)CC1 | N | 1474 |
| CC(=O)NN1CCC([O-])CC1 | O | 1520 |
| [CH2-]C(=O)NN1CCC(O)CC1 | C | 1553 |